**Computed isomers of C12H11F3 (gas phase, 298.15 K, machine-learned potential, ±1 kJ/mol)**

isomer,ΔH relative to the lowest isomer listed (kJ/mol)
Fc1ccc(/C=C(\C(F)F)C2CC2)cc1,1.0
Fc1ccc(/C=C(/C(F)F)C2CC2)cc1,0.0